Calculated reaction enthalpies from bond strengths (isolated molecules, 298.15 K, bond dissociation enthalpies in kcal/mol, from a machine-learned potential, ±0.5 kcal/mol)

C#CC1CCN(SC)C1 + Cl (hydrogen chloride) -> CSN1CCC(Cl)C1 + C#C (acetylene): ΔH 8.7 kcal/mol
  broken: C-C in C#CC1CCN(SC)C1 122.3, Cl-H in Cl (hydrogen chloride) 103.0
  formed: C-Cl in CSN1CCC(Cl)C1 83.4, C-H in C#C (acetylene) 133.2

CC(C)CN(C=O)CCF + ClCl (chlorine) -> Cl (hydrogen chloride) + CC(C)(Cl)CN(C=O)CCF: ΔH -32.1 kcal/mol
  broken: H-C in CC(C)CN(C=O)CCF 97.4, Cl-Cl in ClCl (chlorine) 57.8
  formed: H-Cl in Cl (hydrogen chloride) 103.0, C-Cl in CC(C)(Cl)CN(C=O)CCF 84.3

CC(C)c1ccncc1-c1ccccc1 + ClCl (chlorine) -> CCl (chloromethane) + CC(Cl)c1ccncc1-c1ccccc1: ΔH -21.5 kcal/mol
  broken: C-C in CC(C)c1ccncc1-c1ccccc1 76.5, Cl-Cl in ClCl (chlorine) 57.8
  formed: C-Cl in CCl (chloromethane) 83.6, C-Cl in CC(Cl)c1ccncc1-c1ccccc1 72.2